Calculated reaction enthalpies from bond strengths (gas phase, 298.15 K, bond dissociation enthalpies in kJ/mol, from a machine-learned potential, ±2 kJ/mol):

CCN1CCC(C)C1 + ClCl → Cl + CCN1CCC(C)C1Cl
Broken: H-C in CCN1CCC(C)C1 380, Cl-Cl in ClCl 242
Formed: H-Cl in Cl 431, C-Cl in CCN1CCC(C)C1Cl 349
ΔH = 622 - 780 = -158 kJ/mol

CCN1CCC(CO)C1 + F → OCC1CCN(F)C1 + CC
Broken: N-C in CCN1CCC(CO)C1 337, F-H in F 570
Formed: N-F in OCC1CCN(F)C1 293, C-H in CC 423
ΔH = 907 - 716 = 191 kJ/mol

CCN1CCC(Cl)C1 + CCl → CN1CCC(Cl)C1 + CCCl
Broken: N-C in CCN1CCC(Cl)C1 323, C-Cl in CCl 350
Formed: N-C in CN1CCC(Cl)C1 322, C-Cl in CCCl 354
ΔH = 673 - 676 = -3 kJ/mol

CCN1CCC(S)C1 + F → CCN1CCC(F)C1 + S
Broken: C-S in CCN1CCC(S)C1 304, F-H in F 570
Formed: C-F in CCN1CCC(F)C1 471, S-H in S 380
ΔH = 874 - 851 = 23 kJ/mol

CCN1CCCC1 + Br → BrN1CCCC1 + CC
Broken: N-C in CCN1CCCC1 324, Br-H in Br 365
Formed: N-Br in BrN1CCCC1 189, C-H in CC 423
ΔH = 689 - 612 = 77 kJ/mol